Calculated bonds broken and formed (isolated molecules, 298.15 K, bond dissociation enthalpies in kcal/mol, from a machine-learned potential, ±0.6 kcal/mol)

CC(C)c1cnccc1S(C)(=O)=O + ClCl (chlorine) -> Cl (hydrogen chloride) + CC(C)c1cnc(Cl)cc1S(C)(=O)=O; broken H-C in CC(C)c1cnccc1S(C)(=O)=O 108.3, Cl-Cl in ClCl (chlorine) 57.8; formed H-Cl in Cl (hydrogen chloride) 103.0, C-Cl in CC(C)c1cnc(Cl)cc1S(C)(=O)=O 92.9; ΔH 166.1 - 195.9 = -29.8 kcal/mol